**Heats of reaction (calculated, isolated molecules, 298.15 K, ±0.6 kcal/mol)**

reaction: type, reaction enthalpy (kcal/mol), ΔG (kcal/mol)
COC(=O)C1CN(OC)CCO1 + ClCl → COC(=O)C1CN(OCCl)CCO1 + Cl: chlorination of a saturated carbon, -32.1, -31.2
COC(=O)C1CN(OC)CCO1 + ClCl → COC(=O)C1(Cl)CN(OC)CCO1 + Cl: chlorination of a saturated carbon, -29.8, -29.1
COC(=O)C1CN(OC)CCO1 + O → CO + CON1CCOC(C(=O)O)C1: hydrolysis of the C(=O)-O bond, 3.2, 2.0
COC(=O)C1CN(OC)CCO1 + C → COC=O + CON1CCOC(C)C1: exchange of groups with methane, 3.4, 1.2
C1CN(C2CC2)N=N1 + [H][H] → CC(C)N1CCN=N1: opening of the three-membered ring with hydrogen, -38.7, -30.6
C1CN(C2CC2)N=N1 + ClCl → ClC1CN=NN1C1CC1 + Cl: chlorination of a saturated carbon, -32.8, -32.3
C1CN(C2CC2)N=N1 + [H][H] → CCCN1CCN=N1: opening of the three-membered ring with hydrogen, -36.4, -28.7
C1CN(C2CC2)N=N1 + ClCl → ClC1CC1N1CCN=N1 + Cl: chlorination of a saturated carbon, -27.6, -27.3
C=CC(C)CCC(F)(F)F + C → C=C + CC(C)CCC(F)(F)F: exchange of groups with methane, 5.5, 4.7
C=CC(C)CCC(F)(F)F + O → CC(O)C(C)CCC(F)(F)F: addition of water to the C=C bond, -10.6, 0.7
C=CC(C)CCC(F)(F)F + ClCl → C=CC(C)(Cl)CCC(F)(F)F + Cl: chlorination of a saturated carbon, -31.6, -30.3
C=CC(C)CCC(F)(F)F + C=CC=C → CC(CCC(F)(F)F)C1CC=CCC1: Diels-Alder reaction with 1,3-butadiene, -37.3, -22.0
OC(=CC(F)F)CC1CO1 + C → CC=C(O)CC1CO1 + FCF: exchange of groups with methane, 8.1, 6.1
OC(=CC(F)F)CC1CO1 + ClCl → OC(=CC(F)F)C(Cl)C1CO1 + Cl: chlorination of a saturated carbon, -25.1, -24.8
OC(=CC(F)F)CC1CO1 + O → OC(CC1CO1)C(O)C(F)F: addition of water to the C=C bond, -5.8, 5.9
OC(=CC(F)F)CC1CO1 + O → OCC(O)CC(O)=CC(F)F: opening of the epoxide with water, -23.8, -13.1